Computed vibrations (gas phase, harmonic):

OCC1=C[C@H]1S, C4H6OS

Vibrational wavenumbers, cm⁻¹: 70, 130, 165, 200, 296, 334, 370, 529, 690, 741, 772, 906, 969, 999, 1025, 1064, 1100, 1159, 1220, 1303, 1374, 1422, 1493, 1828, 2697, 3015, 3092, 3113, 3291, 3840
Zero-point energy: 234.5 kJ/mol
Entropy at 298.15 K (vibrations below 60 cm^-1 counted as 60): 355.7 J/(mol K)
Rotational constants (GHz): 7.262, 1.398, 1.286

OC[C@H]1C=C1c1ccc(C(F)(F)F)cc1, C11H9F3O

Vibrational wavenumbers, cm⁻¹: 6, 47, 52, 65, 105, 132, 188, 222, 257, 264, 303, 374, 398, 413, 444, 461, 514, 519, 573, 588, 604, 643, 709, 713, 764, 791, 855, 872, 889, 929, 983, 1001, 1019, 1038, 1052, 1065, 1088, 1108, 1126, 1176, 1180, 1204, 1206, 1232, 1259, 1271, 1326, 1341, 1357, 1389, 1441, 1453, 1521, 1550, 1619, 1663, 1808, 3004, 3048, 3086, 3193, 3196, 3213, 3214, 3283, 3851
Zero-point energy: 462.1 kJ/mol
Entropy at 298.15 K (vibrations below 60 cm^-1 counted as 60): 492.4 J/(mol K)
Rotational constants (GHz): 1.516, 0.258, 0.233

OCCC1=C[C@H]1C1CCC1, C9H14O

Vibrational wavenumbers, cm⁻¹: 48, 63, 83, 124, 151, 193, 266, 307, 312, 366, 455, 533, 560, 648, 688, 739, 764, 800, 874, 892, 911, 940, 950, 963, 987, 1015, 1030, 1053, 1088, 1092, 1128, 1143, 1200, 1206, 1216, 1247, 1254, 1263, 1271, 1279, 1290, 1351, 1368, 1389, 1392, 1429, 1474, 1486, 1493, 1516, 1520, 1815, 3010, 3029, 3037, 3040, 3051, 3054, 3068, 3099, 3102, 3111, 3115, 3130, 3270, 3812
Zero-point energy: 553.6 kJ/mol
Entropy at 298.15 K (vibrations below 60 cm^-1 counted as 60): 425.2 J/(mol K)
Rotational constants (GHz): 2.233, 0.867, 0.712

OCC[C@H]1C=C1c1ccco1, C9H10O2

Vibrational wavenumbers, cm⁻¹: 44, 68, 85, 138, 153, 202, 299, 369, 382, 417, 460, 512, 603, 624, 643, 726, 753, 793, 827, 869, 887, 896, 899, 952, 995, 1027, 1033, 1076, 1093, 1096, 1108, 1176, 1199, 1218, 1241, 1261, 1271, 1365, 1394, 1410, 1414, 1424, 1476, 1512, 1516, 1602, 1813, 3012, 3030, 3079, 3093, 3099, 3262, 3273, 3284, 3293, 3826
Zero-point energy: 446.0 kJ/mol
Entropy at 298.15 K (vibrations below 60 cm^-1 counted as 60): 421.3 J/(mol K)
Rotational constants (GHz): 1.889, 0.842, 0.626

SC1=C[C@H]1c1ccco1, C7H6OS

Vibrational wavenumbers, cm⁻¹: 25, 73, 138, 193, 220, 321, 415, 465, 569, 609, 667, 703, 726, 742, 813, 875, 895, 905, 944, 960, 1005, 1026, 1055, 1104, 1153, 1194, 1233, 1261, 1369, 1442, 1544, 1630, 1755, 2711, 3110, 3257, 3268, 3295, 3296
Zero-point energy: 280.9 kJ/mol
Entropy at 298.15 K (vibrations below 60 cm^-1 counted as 60): 386.0 J/(mol K)
Rotational constants (GHz): 3.361, 0.761, 0.722